Geometry of F[C@@H]1C[C@H](S)CO1, C4H7FOS, computed (gas phase, Å, at the energy minimum)

Rotational constants (GHz): 3.443, 1.800, 1.548

14
F[C@@H]1C[C@H](S)CO1
C -0.332 1.063 0.276
C 0.669 -0.719 -0.976
H 0.586 -1.802 -0.915
O 1.558 -0.248 0.051
H 1.108 -0.442 -1.932
C -0.685 -0.027 -0.742
F 0.376 -0.424 1.978
H 0.012 1.962 -0.237
H 1.520 1.139 1.501
H -1.151 1.316 0.941
H -1.066 0.401 -1.666
C 0.849 0.452 0.996
S -2.013 -1.146 -0.209
H -1.430 -1.524 0.935